## Enthalpies of homolysis (calculated, gas phase, 298.15 K, ±0.02 eV)

### c1n[nH]c2c1CSCC2

bond: radicals formed | enthalpy of homolysis (eV)
C-H: [c]1n[nH]c2c1CSCC2 + hydrogen atom ([H]) | 5.073
N-H: C1=N[N]C2=C1CSCC2 + hydrogen atom ([H]) | 4.560
C-H: [CH]1Cc2[nH]ncc2CS1 + hydrogen atom ([H]) | 4.062
C-H: [CH]1CSCc2cn[nH]c21 + hydrogen atom ([H]) | 3.808
C-H: [CH]1SCCc2[nH]ncc21 + hydrogen atom ([H]) | 3.644

### CC(=O)NCNS(=O)(=O)CC(N)=O

N-H: CC(=O)NCNS(=O)(=O)CC([NH])=O + hydrogen atom ([H]) | 4.988
N-H: CC(=O)[N]CNS(=O)(=O)CC(N)=O + hydrogen atom ([H]) | 4.790
N-H: CC(=O)NC[N]S(=O)(=O)CC(N)=O + hydrogen atom ([H]) | 4.765
C-N: CC(=O)NCNS(=O)(=O)C[C]=O + amino radical ([NH2]) | 4.470
C-N: acetyl radical (C[C]=O) + [NH]CNS(=O)(=O)CC(N)=O | 4.383
C-H: [CH2]C(=O)NCNS(=O)(=O)CC(N)=O + hydrogen atom ([H]) | 4.266
C-H: CC(=O)NCNS(=O)(=O)[CH]C(N)=O + hydrogen atom ([H]) | 4.245
C-N: CC([NH])=O + [CH2]NS(=O)(=O)CC(N)=O | 4.220
C-H: CC(=O)N[CH]NS(=O)(=O)CC(N)=O + hydrogen atom ([H]) | 4.100
C-C: methyl radical ([CH3]) + NC(=O)CS(=O)(=O)NCN[C]=O | 3.947
C-N: [CH2]NC(C)=O + [NH]S(=O)(=O)CC(N)=O | 3.941
C-C: [CH2]S(=O)(=O)NCNC(C)=O + N[C]=O | 3.937
N-S: CC(=O)NC[NH] + NC(=O)C[S](=O)=O | 3.492
C-S: CC(=O)NCN[S](=O)=O + [CH2]C(N)=O | 3.163

### CC#CC=C=CSC

C-C: methyl radical ([CH3]) + [C]#CC=C=CSC | 5.342
C-C: [C]#CC + [CH]=C=CSC | 4.802
C-H: [CH2]SC=C=CC#CC + hydrogen atom ([H]) | 4.101
C-H: [CH2]C#CC=C=CSC + hydrogen atom ([H]) | 3.809
C-H: CC#CC=C=[C]SC + hydrogen atom ([H]) | 3.613
C-H: CC#C[C]=C=CSC + hydrogen atom ([H]) | 3.388
C-S: CC#CC=C=C[S] + methyl radical ([CH3]) | 3.022
C-S: [CH]=C=CC#CC + C[S] | 2.565

### NC1CCN(CO)CC1

O-H: NC1CCN(C[O])CC1 + hydrogen atom ([H]) | 4.545
C-H: NC1[CH]CN(CO)CC1 + hydrogen atom ([H]) | 4.372
N-H: [NH]C1CCN(CO)CC1 + hydrogen atom ([H]) | 4.361
C-H: NC1CCN([CH]O)CC1 + hydrogen atom ([H]) | 4.109
C-H: N[C]1CCN(CO)CC1 + hydrogen atom ([H]) | 3.997
C-H: NC1C[CH]N(CO)CC1 + hydrogen atom ([H]) | 3.970
C-O: [CH2]N1CCC(N)CC1 + hydroxyl radical ([OH]) | 3.915
C-N: amino radical ([NH2]) + OCN1CC[CH]CC1 | 3.762
C-N: NC1CC[N]CC1 + [CH2]O | 3.588